## Electron affinities of radicals (computed, gas phase, 298.15 K, machine-learned potential, ±0.5 kcal/mol)

radical: anion, electron affinity (kcal/mol)
- C=C(C)CP([O])(=O)O: C=C(C)CP(=O)([O-])O, 99.9